# Bonds broken and formed (calculated, isolated molecules, 298.15 K, bond dissociation enthalpies in kcal/mol, machine-learned potential, ±0.5 kcal/mol)

CCC=CCSC + BrBr → CCBr + CSCC=CBr; broken C-C in CCC=CCSC 100.8, Br-Br in BrBr 46.0; formed C-Br in CCBr 70.9, C-Br in CSCC=CBr 81.2; ΔH 146.8 - 152.1 = -5.3 kcal/mol

CC#C[SiH2]CCO + ClCl → Cl + CC#C[SiH2]CC(O)Cl; broken H-C in CC#C[SiH2]CCO 93.3, Cl-Cl in ClCl 57.8; formed H-Cl in Cl 103.0, C-Cl in CC#C[SiH2]CC(O)Cl 82.6; ΔH 151.1 - 185.6 = -34.5 kcal/mol

CC(=NO)C(N)=O + S → CS + NC(=O)C=NO; broken C-C in CC(=NO)C(N)=O 102.9, S-H in S 90.9; formed C-S in CS 74.4, C-H in NC(=O)C=NO 108.5; ΔH 193.8 - 182.9 = 10.9 kcal/mol